## Geometry and vibrations, calculated (gas phase, Å, at the energy minimum)

### COc1cnc(-c2ccccc2)cn1, C11H10N2O

24
COc1cnc(-c2ccccc2)cn1 C11H10N2O
C 2.75 0.98 2.33
H 1.36 -0.64 2.11
H -0.81 -0.81 1.57
H 1.26 2.34 -0.96
C 0.07 0.08 -0.18
C 1.17 0.79 0.51
H -3.27 -3.43 -0.88
O -2.86 -1.83 -2.14
C 3.24 2.16 1.80
C -3.78 -2.63 -1.41
C -1.91 -1.21 -1.43
C -1.01 -0.39 -2.13
H 4.04 2.69 2.29
C 1.68 1.97 -0.03
H 3.17 0.58 3.25
H 3.08 3.57 0.18
H -1.10 -0.28 -3.20
C 1.72 0.29 1.69
H -4.32 -2.02 -0.68
N -0.03 0.24 -1.52
C 2.70 2.65 0.61
H -4.46 -3.03 -2.15
C -0.85 -0.71 0.50
N -1.84 -1.36 -0.12

Frequencies (harmonic, cm-1): 49, 60, 104, 123, 175, 210, 237, 292, 342, 411, 429, 434, 488, 513, 582, 625, 632, 650, 707, 734, 764, 806, 859, 864, 921, 939, 948, 991, 1007, 1016, 1028, 1044, 1060, 1084, 1102, 1173, 1185, 1200, 1203, 1216, 1290, 1322, 1326, 1347, 1361, 1390, 1470, 1485, 1496, 1509, 1513, 1541, 1591, 1624, 1638, 1654, 3057, 3135, 3174, 3179, 3185, 3188, 3192, 3197, 3206, 3212
Zero-point energy: 5.175 eV
Entropy at 298.15 K (vibrations below 60 cm^-1 counted as 60): 442.5 J/(mol K)
Rotational constants (GHz): 2.687, 0.324, 0.293

### COc1cnc(C#N)cn1, C6H5N3O

15
COc1cnc(C#N)cn1 C6H5N3O
C 0.30 -1.23 -1.58
H 0.42 0.96 2.77
O -1.07 1.10 1.33
H -2.51 -0.12 -0.41
C -1.45 -0.28 -0.52
C 0.80 -2.08 -2.64
C 1.18 -0.63 -0.70
N 0.76 0.16 0.29
C -0.54 0.33 0.38
N -1.03 -1.06 -1.49
H 2.25 -0.78 -0.80
C -0.14 1.72 2.23
H -0.75 2.30 2.91
H 0.55 2.36 1.69
N 1.23 -2.75 -3.47

Frequencies (harmonic, cm-1): 76, 138, 139, 192, 254, 261, 399, 430, 492, 515, 573, 580, 657, 734, 791, 871, 931, 955, 1034, 1056, 1185, 1207, 1215, 1268, 1309, 1341, 1394, 1472, 1497, 1507, 1516, 1590, 1625, 2288, 3064, 3146, 3184, 3198, 3201
Zero-point energy: 2.931 eV
Entropy at 298.15 K (vibrations below 60 cm^-1 counted as 60): 380.2 J/(mol K)
Rotational constants (GHz): 5.036, 0.755, 0.659

### COc1cnc(C(C)=O)cn1, C7H8N2O2

19
COc1cnc(C(C)=O)cn1 C7H8N2O2
H -0.44 -1.96 1.56
O 1.58 0.73 -2.88
C 1.96 -1.60 -2.53
H 2.50 -1.53 -3.46
H -2.61 1.29 3.72
H -2.77 1.80 2.01
C 1.40 -0.25 -2.18
C 0.06 1.09 -0.55
H -1.30 2.20 2.91
N -0.66 1.24 0.57
H 2.61 -1.95 -1.73
O -1.53 0.19 2.43
C -0.83 0.15 1.29
H 0.22 1.96 -1.17
H 1.15 -2.33 -2.61
C -0.28 -1.10 0.93
C 0.60 -0.13 -0.92
N 0.43 -1.24 -0.17
C -2.09 1.46 2.78

Frequencies (harmonic, cm-1): 55, 77, 133, 139, 160, 194, 256, 287, 337, 434, 438, 529, 536, 594, 606, 644, 719, 793, 866, 925, 970, 976, 1036, 1046, 1058, 1124, 1185, 1206, 1231, 1300, 1306, 1352, 1389, 1412, 1466, 1473, 1475, 1496, 1508, 1520, 1589, 1624, 1753, 3057, 3062, 3128, 3143, 3172, 3179, 3194, 3213
Zero-point energy: 3.990 eV
Entropy at 298.15 K (vibrations below 60 cm^-1 counted as 60): 418.7 J/(mol K)
Rotational constants (GHz): 3.451, 0.609, 0.521